Bond dissociation enthalpies (calculated, isolated molecules, 298.15 K, from a machine-learned potential, ±0.02 eV)

CS(=O)(=O)c1cccc(OCC=O)c1:

bond: radicals formed, bond dissociation enthalpy (eV)
C-H: CS(=O)(=O)c1[c]ccc(OCC=O)c1 + [H], 5.009
C-H: CS(=O)(=O)c1[c]c(OCC=O)ccc1 + [H], 4.942
C-H: CS(=O)(=O)c1cc[c]c(OCC=O)c1 + [H], 4.926
C-H: CS(=O)(=O)c1c[c]cc(OCC=O)c1 + [H], 4.909
C-H: [CH2]S(=O)(=O)c1cccc(OCC=O)c1 + [H], 4.527
C-O: CS(=O)(=O)c1c[c]ccc1 + [O]CC=O, 4.417
C-H: CS(=O)(=O)c1cccc(OC[C]=O)c1 + [H], 3.861
C-H: CS(=O)(=O)c1cccc(O[CH]C=O)c1 + [H], 3.734
C-S: C[S](=O)=O + O=CCOc1c[c]ccc1, 3.593
C-C: [CH2]Oc1cccc(S(C)(=O)=O)c1 + [CH]=O, 3.428
C-S: [CH3] + O=CCOc1cccc([S](=O)=O)c1, 3.123
C-O: CS(=O)(=O)c1cccc([O])c1 + [CH2]C=O, 2.588

C[SiH2]c1ccc(C(F)(F)F)cc1:

C-F: C[SiH2]c1ccc([C](F)F)cc1 + [F], 5.147
C-H: C[SiH2]c1c[c]c(C(F)(F)F)cc1 + [H], 4.935
C-H: C[SiH2]c1[c]cc(C(F)(F)F)cc1 + [H], 4.838
C-C: C[SiH2]c1cc[c]cc1 + F[C](F)F, 4.778
C-H: [CH2][SiH2]c1ccc(C(F)(F)F)cc1 + [H], 4.411
C-Si: C[SiH2] + FC(F)(F)c1cc[c]cc1, 4.339
Si-H: C[SiH]c1ccc(C(F)(F)F)cc1 + [H], 3.965
C-Si: [CH3] + FC(F)(F)c1ccc([SiH2])cc1, 3.842

NCc1cc2ccc([N+](=O)[O-])cc2o1:

C-H: NCc1[c]c2ccc([N+](=O)[O-])cc2o1 + [H], 5.228
C-H: NCc1cc2ccc([N+](=O)[O-])[c]c2o1 + [H], 5.110
C-H: NCc1cc2c[c]c([N+](=O)[O-])cc2o1 + [H], 5.023
C-H: NCc1cc2[c]cc([N+](=O)[O-])cc2o1 + [H], 4.950
C-C: [CH2]N + O=[N+]([O-])c1ccc2c[c]oc2c1, 4.585
N-H: [NH]Cc1cc2ccc([N+](=O)[O-])cc2o1 + [H], 4.368
C-H: N[CH]c1cc2ccc([N+](=O)[O-])cc2o1 + [H], 3.409
C-N: NCc1cc2cc[c]cc2o1 + O=[N+][O-], 3.220
C-N: [NH2] + [CH2]c1cc2ccc([N+](=O)[O-])cc2o1, 3.037

O=NOCCc1ccccc1:

C-H: O=NOCCc1cc[c]cc1 + [H], 4.898
C-H: O=NOCCc1c[c]ccc1 + [H], 4.883
C-H: O=NOCCc1[c]cccc1 + [H], 4.874
C-C: [CH2]CON=O + [c]1ccccc1, 4.512
C-H: O=NO[CH]Cc1ccccc1 + [H], 4.207
C-H: O=NOC[CH]c1ccccc1 + [H], 3.911
C-C: [CH2]ON=O + [CH2]c1ccccc1, 3.311
C-O: [O]N=O + [CH2]Cc1ccccc1, 2.649
N-O: [N]=O + [O]CCc1ccccc1, 1.817

CS(=O)(=O)c1cc(C(N)=O)ccn1:

C-H: CS(=O)(=O)c1[c]c(C(N)=O)ccn1 + [H], 4.939
C-H: CS(=O)(=O)c1cc(C(N)=O)[c]cn1 + [H], 4.936
N-H: CS(=O)(=O)c1cc(C([NH])=O)ccn1 + [H], 4.880
C-H: CS(=O)(=O)c1cc(C(N)=O)c[c]n1 + [H], 4.738
C-H: [CH2]S(=O)(=O)c1cc(C(N)=O)ccn1 + [H], 4.547
C-N: CS(=O)(=O)c1cc([C]=O)ccn1 + [NH2], 4.384
C-C: CS(=O)(=O)c1c[c]ccn1 + N[C]=O, 4.317
C-S: C[S](=O)=O + NC(=O)c1c[c]ncc1, 3.335
C-S: [CH3] + NC(=O)c1ccnc([S](=O)=O)c1, 3.187

CC(=O)Oc1cccc(S(=O)(=O)NCS)c1:

C-H: CC(=O)Oc1cc[c]c(S(=O)(=O)NCS)c1 + [H], 4.996
C-H: CC(=O)Oc1[c]c(S(=O)(=O)NCS)ccc1 + [H], 4.972
C-H: CC(=O)Oc1[c]ccc(S(=O)(=O)NCS)c1 + [H], 4.941
C-H: CC(=O)Oc1c[c]cc(S(=O)(=O)NCS)c1 + [H], 4.920
N-H: CC(=O)Oc1cccc(S(=O)(=O)[N]CS)c1 + [H], 4.462
C-O: CC([O])=O + O=S(=O)(NCS)c1c[c]ccc1, 4.341
C-H: [CH2]C(=O)Oc1cccc(S(=O)(=O)NCS)c1 + [H], 4.274
C-C: [CH3] + O=[C]Oc1cccc(S(=O)(=O)NCS)c1, 4.114
C-H: CC(=O)Oc1cccc(S(=O)(=O)N[CH]S)c1 + [H], 3.946
S-H: CC(=O)Oc1cccc(S(=O)(=O)NC[S])c1 + [H], 3.784
C-S: CC(=O)Oc1c[c]ccc1 + O=[S](=O)NCS, 3.727
C-N: CC(=O)Oc1cccc(S([NH])(=O)=O)c1 + [CH2]S, 3.620
C-O: C[C]=O + [O]c1cccc(S(=O)(=O)NCS)c1, 3.413
N-S: CC(=O)Oc1cccc([S](=O)=O)c1 + [NH]CS, 3.187
C-S: [CH2]NS(=O)(=O)c1cccc(OC(C)=O)c1 + [SH], 3.017

C=CC(CC)SC=COC:

C-H: [CH]=CC(CC)SC=COC + [H], 4.838
C-H: C=CC(CC)SC=[C]OC + [H], 4.753
C-H: C=[C]C(CC)SC=COC + [H], 4.724
C-H: C=CC(CC)S[C]=COC + [H], 4.458
C-H: [CH2]CC(C=C)SC=COC + [H], 4.399
C-O: [CH]=CSC(C=C)CC + C[O], 4.362
C-H: [CH2]OC=CSC(C=C)CC + [H], 4.273
C-H: C=CC([CH]C)SC=COC + [H], 4.254
C-C: [CH]=C + CC[CH]SC=COC, 4.121
C-C: [CH2]C(C=C)SC=COC + [CH3], 3.874
C-S: C=CC([S])CC + [CH]=COC, 3.808
C-H: C=C[C](CC)SC=COC + [H], 3.553
C-C: C=C[CH]SC=COC + [CH2]C, 3.103
C-O: C=CC(CC)SC=C[O] + [CH3], 2.351
C-S: C=C[CH]CC + COC=C[S], 2.156